# Calculated bond dissociation enthalpies (isolated molecules, 298.15 K, some bonds left out, from a machine-learned potential, ±0.5 kcal/mol)

## COCOC(=O)C(N)SC

bond,radicals formed,bond dissociation enthalpy (kcal/mol)
C-O,[CH3] (methyl radical) + CSC(N)C(=O)OC[O],82.2
C-O,C[O] (methoxy radical) + [CH2]OC(=O)C(N)SC,88.5
C-O,COC[O] + CSC(N)[C]=O,96.6
C-C,COCO[C]=O + CS[CH]N,81.5
C-N,COCOC(=O)[CH]SC + [NH2] (amino radical),73.0
C-S,COCOC(=O)[CH]N + C[S],54.3
C-S,COCOC(=O)C(N)[S] + [CH3] (methyl radical),74.9
C-H,[CH2]OCOC(=O)C(N)SC + [H] (hydrogen atom),96.8
C-H,CO[CH]OC(=O)C(N)SC + [H] (hydrogen atom),97.3
C-H,COCOC(=O)[C](N)SC + [H] (hydrogen atom),80.0
N-H,COCOC(=O)C([NH])SC + [H] (hydrogen atom),99.9
C-H,[CH2]SC(N)C(=O)OCOC + [H] (hydrogen atom),94.3

## C#Cc1nc(CN)co1

bond,radicals formed,bond dissociation enthalpy (kcal/mol)
C-C,[C]#C + NCc1co[c]n1,143.2
C-C,C#Cc1n[c]co1 + [CH2]N,104.0
C-N,C#Cc1nc([CH2])co1 + [NH2] (amino radical),75.2
C-H,[C]#Cc1nc(CN)co1 + [H] (hydrogen atom),131.3
C-H,C#Cc1nc([CH]N)co1 + [H] (hydrogen atom),81.4
N-H,C#Cc1nc(C[NH])co1 + [H] (hydrogen atom),100.9
C-H,C#Cc1nc(CN)[c]o1 + [H] (hydrogen atom),121.3

## CCc1cc(C(=O)O)ccn1

bond,radicals formed,bond dissociation enthalpy (kcal/mol)
C-C,[CH3] (methyl radical) + [CH2]c1cc(C(=O)O)ccn1,79.1
C-C,[CH2]C (ethyl radical) + O=C(O)c1c[c]ncc1,99.7
C-C,CCc1c[c]ccn1 + O=[C]O,104.6
C-O,CCc1cc([C]=O)ccn1 + [OH] (hydroxyl radical),110.2
C-H,[CH2]Cc1cc(C(=O)O)ccn1 + [H] (hydrogen atom),102.0
C-H,C[CH]c1cc(C(=O)O)ccn1 + [H] (hydrogen atom),87.5
C-H,CCc1[c]c(C(=O)O)ccn1 + [H] (hydrogen atom),114.0
O-H,CCc1cc(C([O])=O)ccn1 + [H] (hydrogen atom),110.1
C-H,CCc1cc(C(=O)O)[c]cn1 + [H] (hydrogen atom),114.8
C-H,CCc1cc(C(=O)O)c[c]n1 + [H] (hydrogen atom),107.4

## CC(=O)NCB(O)O

bond,radicals formed,bond dissociation enthalpy (kcal/mol)
C-C,[CH3] (methyl radical) + O=[C]NCB(O)O,90.5
C-N,C[C]=O (acetyl radical) + [NH]CB(O)O,97.8
C-N,CC([NH])=O + [CH2]B(O)O,93.9
C-B,[CH2]NC(C)=O + O[B]O,99.9
B-O,CC(=O)NC[B]O + [OH] (hydroxyl radical),150.0
C-H,[CH2]C(=O)NCB(O)O + [H] (hydrogen atom),98.5
N-H,CC(=O)[N]CB(O)O + [H] (hydrogen atom),104.6
C-H,CC(=O)N[CH]B(O)O + [H] (hydrogen atom),86.6
O-H,CC(=O)NCB([O])O + [H] (hydrogen atom),114.5